# Deprotonation enthalpies, computed (isolated molecules, 298.15 K, machine-learned potential, ±0.02 eV)

## CC(=O)OC1CN(N(C)C)CCO1

| ion formed | atom | deprotonation enthalpy (eV) |
| --- | --- | --- |
| [CH2-]C(=O)OC1CN(N(C)C)CCO1 | C | 15.952 |

## Oc1ccc2ccc(C3CC3)nc2c1

| ion formed | atom | deprotonation enthalpy (eV) |
| --- | --- | --- |
| [O-]c1ccc2ccc(C3CC3)nc2c1 | O | 14.794 |